Conformers, calculated (gas phase, atoms numbered as in the SMILES, hydrogens last, machine-learned potential, ±0.1 kcal/mol)

**NCc1cc(-c2ccccc2)nc(Br)n1**

conformer: shape, relative energy (kcal/mol)
1: H16-N1-C2-C3 165°; N1-C2-C3-C4 -15°; C4-C5-C6-C7 -19°, 0.00
2: H16-N1-C2-C3 -78°; N1-C2-C3-C4 -15°; C4-C5-C6-C7 9°, 0.04
3: H16-N1-C2-C3 52°; N1-C2-C3-C4 135°; C4-C5-C6-C7 -20°, 0.25
4: H16-N1-C2-C3 59°; N1-C2-C3-C4 -176°; C4-C5-C6-C7 20°, 0.63
5: H16-N1-C2-C3 -71°; N1-C2-C3-C4 64°; C4-C5-C6-C7 22°, 3.41

**O=S(=O)(NCCl)c1cccc(Cl)c1**

1: O1-S2-N4-C5 -173°; S2-N4-C5-Cl6 -85°; O1-S2-C7-C8 -30°, 0.00
2: O1-S2-N4-C5 -41°; S2-N4-C5-Cl6 -85°; O1-S2-C7-C8 15°, 0.03
3: O1-S2-N4-C5 -178°; S2-N4-C5-Cl6 153°; O1-S2-C7-C8 157°, 3.53

**C#Cc1cccc(/C=C\C(F)(F)F)c1**

1: C6-C7-C8-C9 35°; C8-C9-C10-F11 156°, 0.00
2: C6-C7-C8-C9 145°; C8-C9-C10-F11 -36°, 0.17

**CP(C)CC(=O)/C=C(/O)[S@@](C)=O**

1: C1-P2-C4-C5 -56°; P2-C4-C5-O6 83°; C4-C5-C7-C8 170°; C7-C8-O9-H22 175°; C7-C8-S10-C11 82°; hydrogen bond O9-H···O12 1.68 Å, 0.00
2: C1-P2-C4-C5 -68°; P2-C4-C5-O6 104°; C4-C5-C7-C8 170°; C7-C8-O9-H22 175°; C7-C8-S10-C11 81°; hydrogen bond O9-H···O12 1.69 Å, 0.46
3: C1-P2-C4-C5 73°; P2-C4-C5-O6 -101°; C4-C5-C7-C8 173°; C7-C8-O9-H22 175°; C7-C8-S10-C11 82°; hydrogen bond O9-H···O12 1.69 Å, 0.54
4: C1-P2-C4-C5 169°; P2-C4-C5-O6 -106°; C4-C5-C7-C8 173°; C7-C8-O9-H22 175°; C7-C8-S10-C11 82°; hydrogen bond O9-H···O12 1.69 Å, 0.55